**Electron affinities of radicals, calculated (isolated molecules, 298.15 K, machine-learned potential, ±0.02 eV)**

radical	anion	electron affinity (eV)
COc1cc([NH])on1	COc1cc([NH-])on1	2.123
COc1cc([S])no1	COc1cc([S-])no1	2.741